Geometry, calculated (gas phase, Å, at the energy minimum)

20
C7H9NO3
H 1.14 -3.44 0.35
C -0.36 -0.58 -0.27
C 2.15 -0.60 0.58
O -0.72 -2.78 -0.29
C -0.59 0.86 -0.41
C 0.56 -2.56 0.12
C -2.08 2.53 -1.05
C 0.85 -1.23 0.16
H -1.39 2.96 -1.78
N 2.09 0.19 1.81
H 1.50 0.99 1.65
H -3.10 2.59 -1.41
O -1.81 1.13 -0.89
H 1.67 -0.36 2.55
H 2.50 0.05 -0.21
O 0.22 1.71 -0.13
C -1.27 -1.57 -0.52
H -1.97 3.05 -0.10
H -2.28 -1.55 -0.86
H 2.89 -1.39 0.71
SMILES: COC(=O)c1cocc1CN

18
C8H8Br2
C 0.36 -0.11 0.14
C 0.31 1.70 -1.46
H 0.72 -1.61 1.64
C 0.24 -0.58 -2.23
C 0.24 0.78 -2.50
C 0.39 -0.58 1.57
H 0.43 1.97 0.66
H -1.38 0.55 2.16
H 0.32 2.76 -1.67
H 0.20 1.13 -3.53
C 0.29 -1.02 -0.91
C -0.96 -0.45 2.25
Br -2.27 -1.64 1.46
H 1.09 0.03 2.14
Br -0.80 -0.79 4.15
H 0.19 -1.30 -3.03
C 0.36 1.25 -0.15
H 0.28 -2.08 -0.69
SMILES: BrC(Br)Cc1ccccc1

37
C13H17F3N2OS
H -0.71 0.76 0.73
H -0.97 -1.53 2.32
C -1.93 2.83 -2.03
H 0.21 -3.71 2.39
C -0.10 -1.80 1.74
C 1.02 -2.11 -0.32
C 0.96 -1.09 3.75
C -2.24 1.37 -1.69
C -0.54 3.16 -1.58
C 1.62 2.91 -0.88
F 0.65 -2.26 4.35
C 0.18 0.76 -1.24
H 1.98 -1.61 -0.18
N 1.62 4.23 -0.93
F -0.01 -0.23 4.12
F 2.10 -0.66 4.26
C 0.98 -3.44 0.45
C 0.42 2.25 -1.24
N 0.03 -3.19 1.55
C -0.08 -1.25 0.32
H 1.03 0.27 -1.72
H -2.65 3.50 -1.57
H -1.05 -1.54 -0.10
H -0.84 0.62 -3.13
H -2.00 2.98 -3.11
H 1.97 -3.70 0.82
H -2.45 1.29 -0.63
H 0.86 -2.24 -1.39
H -3.14 1.06 -2.22
S 0.12 4.73 -1.43
C 0.10 0.25 0.21
H 1.02 0.54 0.72
H 0.62 -4.26 -0.16
H 2.54 2.42 -0.57
O 1.08 -1.20 2.43
C -1.07 0.46 -2.07
H -1.36 -0.58 -1.96
SMILES: FC(F)(F)O[C@@H]1NCC[C@@H]1C[C@H]1CCCc2sncc21

37
C13H17F3N2OS
F 0.15 -0.19 -4.61
H -0.40 2.32 0.66
H 0.60 -3.47 3.84
C 0.25 3.28 -1.15
N -3.35 -2.12 2.58
F 1.89 1.01 -5.04
H -0.08 0.37 1.89
H -1.62 0.37 -0.07
C 0.32 0.88 -0.80
H 1.36 2.34 0.49
C 0.75 0.99 -4.37
O 1.01 1.17 -3.08
H 1.15 -1.99 0.44
C -0.63 -0.10 -0.12
C -0.90 -2.56 2.61
H -0.84 3.06 -2.93
H -0.74 -1.00 -0.74
H 1.96 -0.54 1.00
C 0.48 -3.08 2.83
C 0.42 2.23 -0.05
H -3.15 -0.39 1.48
H 1.30 0.43 -0.91
N -0.66 2.59 -2.06
C 1.16 -1.25 1.24
H 1.44 -1.23 3.37
F -0.05 1.93 -4.88
C -1.22 -1.41 1.92
H -0.20 4.20 -0.79
C -2.63 -1.22 1.94
H 1.21 3.52 -1.62
C -0.19 -0.53 1.28
C 1.48 -1.95 2.56
H 2.49 -2.36 2.54
H 0.67 -3.91 2.14
S -2.34 -3.27 3.20
C -0.18 1.27 -2.19
H -0.92 0.60 -2.61
SMILES: FC(F)(F)O[C@@H]1NCC[C@H]1C[C@@H]1CCCc2sncc21

36
C10H16N2O7Si
H 0.25 4.15 -2.38
C -0.92 1.35 -1.22
O -0.06 2.25 -1.80
C -0.57 3.57 -1.96
C -0.04 -1.84 1.66
H 0.77 -3.37 0.46
O -1.19 -1.96 1.31
C 3.35 -0.42 0.73
H -1.41 3.58 -2.64
H 3.13 -2.88 -1.53
C 2.42 -2.07 -1.72
H 3.00 0.06 1.64
N -2.16 0.66 2.37
H 0.06 -0.16 -2.34
O 0.85 -0.03 -0.42
H 4.12 -1.15 1.00
H 1.55 -2.50 -2.23
H 3.81 0.34 0.10
O -0.52 2.51 0.89
H -0.43 -0.45 2.88
H -3.60 -0.51 3.44
H 1.86 -2.80 1.76
H -0.97 -0.79 -1.03
C -0.25 -0.02 -1.30
C -3.21 -0.08 2.53
H -2.78 0.81 -1.47
C -1.15 1.68 0.28
C -2.18 0.87 1.01
C 1.12 -2.50 1.01
Si 1.94 -1.23 -0.14
O -3.89 -0.33 1.41
O 0.34 -1.00 2.65
H -0.85 4.00 -1.00
H 2.90 -1.37 -2.41
N -3.18 0.30 0.40
O -2.13 1.34 -1.94
SMILES: CO[C@@](O)(CO[Si](C)(C)CC(=O)O)C(=O)c1ncon1

32
C14H15NO2
C -2.49 3.15 -2.70
H 0.22 -1.03 3.38
C -1.32 2.55 -2.02
O -2.45 4.16 -3.36
O -3.63 2.46 -2.50
C 0.41 -2.09 1.49
C 0.95 1.50 -0.78
C -1.04 -2.55 1.47
C 0.83 -1.82 2.95
H 1.17 -4.11 1.47
H 2.00 3.18 -1.65
H 3.04 1.39 -0.21
H 2.35 -2.92 0.93
H -1.70 -1.79 1.89
C 2.06 0.92 -0.13
H -4.32 2.94 -2.99
H -0.03 4.11 -2.75
C 1.29 -3.19 0.90
H -1.38 -2.75 0.45
C -1.43 1.40 -1.27
H 0.69 -2.73 3.54
H 1.02 -3.39 -0.13
C 0.59 -0.81 0.68
H 2.73 -0.68 1.10
C -0.29 0.85 -0.64
N -0.45 -0.29 0.09
H -1.14 -3.46 2.06
C 1.04 2.69 -1.55
H -2.38 0.89 -1.16
H 1.87 -1.53 3.02
C 1.89 -0.22 0.59
C -0.08 3.20 -2.16
SMILES: CC(C)(C)c1ccc2ccc(C(=O)O)cc2n1